**Calculated reaction energies (isolated molecules, 298.15 K, from a machine-learned potential, ±0.7 kcal/mol)**

| reaction | type | ΔH (kcal/mol) | ΔG (kcal/mol) |
| --- | --- | --- | --- |
| CSC1C=CCCC1 + O (water) → CSC1CCCCC1O | addition of water to the C=C bond | -12.3 | -0.4 |
| CSC1C=CCCC1 + Cl (hydrogen chloride) → CSC1CCCC(Cl)C1 | addition of hydrogen chloride to the C=C bond | -16.0 | -5.1 |
| CSC1C=CCCC1c1ccccc1 + ClCl (chlorine) → CSC1C=CCC(Cl)C1c1ccccc1 + Cl (hydrogen chloride) | chlorination of a saturated carbon | -30.1 | -29.6 |
| CSC1C=CCCC1c1ccccc1 + OO (hydrogen peroxide) → CS(=O)C1C=CCCC1c1ccccc1 + O (water) | oxidation of the sulfur atom with hydrogen peroxide | -51.6 | -50.4 |
| CSC1CCC=CC1C + [H][H] (hydrogen) → CSC1CCCCC1C | hydrogenation of the C=C bond | -28.2 | -19.0 |
| CSC1CCC=CC1C + Cl (hydrogen chloride) → CSC1CCC(Cl)CC1C | addition of hydrogen chloride to the C=C bond | -15.9 | -4.5 |
| C[Si](C)(C)C1C=CCCC1C=O + ClCl (chlorine) → C[Si](C)(C)C1(Cl)C=CCCC1C=O + Cl (hydrogen chloride) | chlorination of a saturated carbon | -29.9 | -28.6 |
| C[Si](C)(C)C1C=CCCC1C=O + BrBr (bromine) → C[Si](C)(C)C1C(C=O)CCC(Br)C1Br | addition of bromine to the C=C bond | -29.7 | -17.4 |
| C[Si](C)(C)C1CC=CCC1 + BrBr (bromine) → C[Si](C)(C)C1CCC(Br)C(Br)C1 | addition of bromine to the C=C bond | -32.0 | -19.7 |
| C[Si](C)(C)C1CC=CCC1 + Cl (hydrogen chloride) → C[Si](C)(C)C1CCCC(Cl)C1 | addition of hydrogen chloride to the C=C bond | -17.0 | -5.8 |
| Cc1ccc(C2C=CCCC2F)cc1 + ClCl (chlorine) → FC1CCC=CC1c1ccc(CCl)cc1 + Cl (hydrogen chloride) | chlorination of a saturated carbon | -27.3 | -26.1 |
| Cc1ccc(C2C=CCCC2F)cc1 + Br (hydrogen bromide) → Cc1ccc(C2C(F)CCCC2Br)cc1 | addition of hydrogen bromide to the C=C bond | -16.9 | -5.6 |
| Cc1ccc(C2C=CCCC2[SiH3])cc1 + Br (hydrogen bromide) → Cc1ccc(C2C([SiH3])CCCC2Br)cc1 | addition of hydrogen bromide to the C=C bond | -17.0 | -5.5 |
| Cc1ccc(C2C=CCCC2[SiH3])cc1 + O (water) → Cc1ccc(C2CC(O)CCC2[SiH3])cc1 | addition of water to the C=C bond | -10.9 | 0.7 |
| Cc1ccc(C2CCC=CC2CCO)cc1 + ClCl (chlorine) → Cc1ccc(C2CCC=CC2CCO)cc1Cl + Cl (hydrogen chloride) | chlorination of the aromatic ring | -30.2 | -29.0 |
| Cc1ccc(C2CCC=CC2CCO)cc1 + O (water) → Cc1ccc(C2CCCC(O)C2CCO)cc1 | addition of water to the C=C bond | -11.4 | 0.5 |
| ClC1C=CCCC1c1ccncc1 + O (water) → OC1CCCC(c2ccncc2)C1Cl | addition of water to the C=C bond | -12.7 | -0.9 |
| ClC1C=CCCC1c1ccncc1 + Cl (hydrogen chloride) → ClC1CCCC(c2ccncc2)C1Cl | addition of hydrogen chloride to the C=C bond | -14.6 | -3.3 |
| ClCC1C=CCCC1 + O (water) → OCC1C=CCCC1 + Cl (hydrogen chloride) | exchange of chlorine for hydroxyl | 6.1 | 6.7 |
| ClCC1C=CCCC1 + Br (hydrogen bromide) → ClCC1CCCCC1Br | addition of hydrogen bromide to the C=C bond | -18.6 | -7.1 |
| ClCC1CC=CCC1 + ClCl (chlorine) → ClCC1CC=CCC1Cl + Cl (hydrogen chloride) | chlorination of a saturated carbon | -31.7 | -30.9 |
| ClCC1CC=CCC1 + C (methane) → CC1CC=CCC1 + CCl (chloromethane) | exchange of groups with methane | 4.7 | 3.5 |
| ClCC1CCC=CC1Br + ClCl (chlorine) → ClCC1(Cl)CCC=CC1Br + Cl (hydrogen chloride) | chlorination of a saturated carbon | -29.5 | -28.4 |
| ClCC1CCC=CC1Br + O (water) → OCC1CCC=CC1Br + Cl (hydrogen chloride) | exchange of chlorine for hydroxyl | 5.5 | 6.1 |